**Computed vibrations of O=C(COc1ccccc1)/N=C/c1cccs1, C13H11NO2S (isolated molecules, harmonic)**

Frequencies (harmonic, cm-1): 16, 19, 44, 59, 89, 91, 116, 183, 222, 258, 303, 314, 356, 420, 428, 496, 509, 520, 565, 583, 588, 622, 648, 701, 712, 714, 729, 767, 769, 803, 839, 850, 873, 895, 906, 924, 981, 993, 998, 1014, 1040, 1047, 1067, 1100, 1102, 1109, 1171, 1198, 1213, 1251, 1271, 1286, 1290, 1331, 1358, 1363, 1380, 1414, 1468, 1488, 1494, 1534, 1568, 1637, 1652, 1680, 1759, 3064, 3070, 3126, 3184, 3192, 3205, 3210, 3212, 3214, 3230, 3252
Zero-point energy: 557.2 kJ/mol
Entropy at 298.15 K (vibrations below 60 cm^-1 counted as 60): 517.5 J/(mol K)
Rotational constants (GHz): 0.604, 0.299, 0.243